Conformers of CO[C@H]1CSC[C@H]2CC[C@H](NN)O[C@H]21 (computed, isolated molecules, atoms numbered as in the SMILES, hydrogens last, machine-learned potential, ±0.1 kcal/mol):

conformer: shape, energy above the lowest (kcal/mol)
1: C1-O2-C3-C4 76°; C9-C10-N11-N12 -171°; C10-N11-N12-H30 -83°, 0.00
2: C1-O2-C3-C4 169°; C9-C10-N11-N12 170°; C10-N11-N12-H30 -39°, 1.08
3: C1-O2-C3-C4 85°; C9-C10-N11-N12 176°; C10-N11-N12-H30 79°, 2.53
4: C1-O2-C3-C4 -63°; C9-C10-N11-N12 -180°; C10-N11-N12-H30 -89°, 3.06
5: C1-O2-C3-C4 75°; C9-C10-N11-N12 70°; C10-N11-N12-H30 88°, 4.57